# Calculated effects of one substituent (gas phase, 298.15 K, from a machine-learned potential, ±2 kJ/mol)

## Bond dissociation enthalpy

substituent      molecule                            product                                     bond dissociation enthalpy (kJ/mol)
hydroxy          O=C(NCO)c1cccc(C2CC2)c1             O=C(NCO)c1[c]c(C2CC2)ccc1 + [H]             459.4
tert-butyl       CC(C)(C)CNC(=O)c1cccc(C2CC2)c1      CC(C)(C)CNC(=O)c1[c]c(C2CC2)ccc1 + [H]      460.1
aminomethyl      NCCNC(=O)c1cccc(C2CC2)c1            NCCNC(=O)c1[c]c(C2CC2)ccc1 + [H]            460.6
dimethylamino    CN(C)CNC(=O)c1cccc(C2CC2)c1         CN(C)CNC(=O)c1[c]c(C2CC2)ccc1 + [H]         460.7
acetoxy          CC(=O)OCNC(=O)c1cccc(C2CC2)c1       CC(=O)OCNC(=O)c1[c]c(C2CC2)ccc1 + [H]       461.2
methyl           CCNC(=O)c1cccc(C2CC2)c1             CCNC(=O)c1[c]c(C2CC2)ccc1 + [H]             461.7
bromo            O=C(NCBr)c1cccc(C2CC2)c1            O=C(NCBr)c1[c]c(C2CC2)ccc1 + [H]            461.9
trifluoromethyl  O=C(NCC(F)(F)F)c1cccc(C2CC2)c1      O=C(NCC(F)(F)F)c1[c]c(C2CC2)ccc1 + [H]      462.3
methylthio       CSCNC(=O)c1cccc(C2CC2)c1            CSCNC(=O)c1[c]c(C2CC2)ccc1 + [H]            462.5
cyano            N#CCNC(=O)c1cccc(C2CC2)c1           N#CCNC(=O)c1[c]c(C2CC2)ccc1 + [H]           462.5
carbamoyl        NC(=O)CNC(=O)c1cccc(C2CC2)c1        NC(=O)CNC(=O)c1[c]c(C2CC2)ccc1 + [H]        462.9
hydroxymethyl    O=C(NCCO)c1cccc(C2CC2)c1            O=C(NCCO)c1[c]c(C2CC2)ccc1 + [H]            463.2
isopropyl        CC(C)CNC(=O)c1cccc(C2CC2)c1         CC(C)CNC(=O)c1[c]c(C2CC2)ccc1 + [H]         463.6
amino            NCNC(=O)c1cccc(C2CC2)c1             NCNC(=O)c1[c]c(C2CC2)ccc1 + [H]             463.7
nitro            O=C(NC[N+](=O)[O-])c1cccc(C2CC2)c1  O=C(NC[N+](=O)[O-])c1[c]c(C2CC2)ccc1 + [H]  463.9
acetamido        CC(=O)NCNC(=O)c1cccc(C2CC2)c1       CC(=O)NCNC(=O)c1[c]c(C2CC2)ccc1 + [H]       464.0
methoxy          COCNC(=O)c1cccc(C2CC2)c1            COCNC(=O)c1[c]c(C2CC2)ccc1 + [H]            464.7
ethyl            CCCNC(=O)c1cccc(C2CC2)c1            CCCNC(=O)c1[c]c(C2CC2)ccc1 + [H]            464.8
vinyl            C=CCNC(=O)c1cccc(C2CC2)c1           C=CCNC(=O)c1[c]c(C2CC2)ccc1 + [H]           464.8
ethynyl          C#CCNC(=O)c1cccc(C2CC2)c1           C#CCNC(=O)c1[c]c(C2CC2)ccc1 + [H]           464.9
H                CNC(=O)c1cccc(C2CC2)c1              CNC(=O)c1[c]c(C2CC2)ccc1 + [H]              465.2
mercapto         O=C(NCS)c1cccc(C2CC2)c1             O=C(NCS)c1[c]c(C2CC2)ccc1 + [H]             465.5
carboxy          O=C(O)CNC(=O)c1cccc(C2CC2)c1        O=C(O)CNC(=O)c1[c]c(C2CC2)ccc1 + [H]        465.6
acetyl           CC(=O)CNC(=O)c1cccc(C2CC2)c1        CC(=O)CNC(=O)c1[c]c(C2CC2)ccc1 + [H]        465.8
chloro           O=C(NCCl)c1cccc(C2CC2)c1            O=C(NCCl)c1[c]c(C2CC2)ccc1 + [H]            468.4
cyclopropyl      O=C(NCC1CC1)c1cccc(C2CC2)c1         O=C(NCC1CC1)c1[c]c(C2CC2)ccc1 + [H]         469.3
methylsulfonyl   CS(=O)(=O)CNC(=O)c1cccc(C2CC2)c1    CS(=O)(=O)CNC(=O)c1[c]c(C2CC2)ccc1 + [H]    469.8
methoxycarbonyl  COC(=O)CNC(=O)c1cccc(C2CC2)c1       COC(=O)CNC(=O)c1[c]c(C2CC2)ccc1 + [H]       470.8
formyl           O=CCNC(=O)c1cccc(C2CC2)c1           O=CCNC(=O)c1[c]c(C2CC2)ccc1 + [H]           472.4
fluoro           O=C(NCF)c1cccc(C2CC2)c1             O=C(NCF)c1[c]c(C2CC2)ccc1 + [H]             478.3

substituent    molecule             product                        bond dissociation enthalpy (kJ/mol)
dimethylamino  C=CC(CN(C)C)(OC)OC   [CH2]OC(C=C)(CN(C)C)OC + [H]   401.4
acetyl         C=CC(CC(C)=O)(OC)OC  [CH2]OC(C=C)(CC(C)=O)OC + [H]  402.2
cyclopropyl    C=CC(CC1CC1)(OC)OC   [CH2]OC(C=C)(CC1CC1)OC + [H]   403.0
H              C=CC(C)(OC)OC        [CH2]OC(C)(C=C)OC + [H]        404.5
vinyl          C=CCC(C=C)(OC)OC     [CH2]OC(C=C)(CC=C)OC + [H]     405.1
ethynyl        C#CCC(C=C)(OC)OC     C#CCC(C=C)(O[CH2])OC + [H]     405.6

## Proton affinity

substituent      molecule                                product                               proton affinity (kJ/mol)
nitro            O=[N+]([O-])c1cccnc1[N+](=O)[O-]        O=[N+]([O-])c1ccc[nH+]c1[N+](=O)[O-]  815.6
cyano            N#Cc1ncccc1[N+](=O)[O-]                 N#Cc1[nH+]cccc1[N+](=O)[O-]           826.2
fluoro           O=[N+]([O-])c1cccnc1F                   O=[N+]([O-])c1ccc[nH+]c1F             829.6
trifluoromethyl  O=[N+]([O-])c1cccnc1C(F)(F)F            O=[N+]([O-])c1ccc[nH+]c1C(F)(F)F      841.3
chloro           O=[N+]([O-])c1cccnc1Cl                  O=[N+]([O-])c1ccc[nH+]c1Cl            853.9
bromo            O=[N+]([O-])c1cccnc1Br                  O=[N+]([O-])c1ccc[nH+]c1Br            860.2
methoxy          COc1ncccc1[N+](=O)[O-]                  COc1[nH+]cccc1[N+](=O)[O-]            867.4
carboxy          O=C(O)c1ncccc1[N+](=O)[O-]              O=C(O)c1[nH+]cccc1[N+](=O)[O-]        869.5
mercapto         O=[N+]([O-])c1cccnc1S                   O=[N+]([O-])c1ccc[nH+]c1S             870.3
H                O=[N+]([O-])c1cccnc1 (3-nitropyridine)  O=[N+]([O-])c1ccc[nH+]c1              872.0
methylsulfonyl   CS(=O)(=O)c1ncccc1[N+](=O)[O-]          CS(=O)(=O)c1[nH+]cccc1[N+](=O)[O-]    875.1
formyl           O=Cc1ncccc1[N+](=O)[O-]                 O=Cc1[nH+]cccc1[N+](=O)[O-]           878.7
acetyl           CC(=O)c1ncccc1[N+](=O)[O-]              CC(=O)c1[nH+]cccc1[N+](=O)[O-]        881.2
acetoxy          CC(=O)Oc1ncccc1[N+](=O)[O-]             CC(=O)Oc1[nH+]cccc1[N+](=O)[O-]       882.5
hydroxy          O=[N+]([O-])c1cccnc1O                   O=[N+]([O-])c1ccc[nH+]c1O             882.6
ethynyl          C#Cc1ncccc1[N+](=O)[O-]                 C#Cc1[nH+]cccc1[N+](=O)[O-]           882.9
methylthio       CSc1ncccc1[N+](=O)[O-]                  CSc1[nH+]cccc1[N+](=O)[O-]            887.7
methoxycarbonyl  COC(=O)c1ncccc1[N+](=O)[O-]             COC(=O)c1[nH+]cccc1[N+](=O)[O-]       888.9
carbamoyl        NC(=O)c1ncccc1[N+](=O)[O-]              NC(=O)c1[nH+]cccc1[N+](=O)[O-]        889.5
vinyl            C=Cc1ncccc1[N+](=O)[O-]                 C=Cc1[nH+]cccc1[N+](=O)[O-]           891.6
amino            Nc1ncccc1[N+](=O)[O-]                   Nc1[nH+]cccc1[N+](=O)[O-]             892.2
methyl           Cc1ncccc1[N+](=O)[O-]                   Cc1[nH+]cccc1[N+](=O)[O-]             892.4
cyclopropyl      O=[N+]([O-])c1cccnc1C1CC1               O=[N+]([O-])c1ccc[nH+]c1C1CC1         897.2
ethyl            CCc1ncccc1[N+](=O)[O-]                  CCc1[nH+]cccc1[N+](=O)[O-]            897.5
isopropyl        CC(C)c1ncccc1[N+](=O)[O-]               CC(C)c1[nH+]cccc1[N+](=O)[O-]         903.6
phenyl           O=[N+]([O-])c1cccnc1-c1ccccc1           O=[N+]([O-])c1ccc[nH+]c1-c1ccccc1     908.7
hydroxymethyl    O=[N+]([O-])c1cccnc1CO                  O=[N+]([O-])c1ccc[nH+]c1CO            908.8
tert-butyl       CC(C)(C)c1ncccc1[N+](=O)[O-]            CC(C)(C)c1[nH+]cccc1[N+](=O)[O-]      910.9
dimethylamino    CN(C)c1ncccc1[N+](=O)[O-]               CN(C)c1[nH+]cccc1[N+](=O)[O-]         919.2
benzyl           O=[N+]([O-])c1cccnc1Cc1ccccc1           O=[N+]([O-])c1ccc[nH+]c1Cc1ccccc1     920.9
aminomethyl      NCc1ncccc1[N+](=O)[O-]                  NCc1[nH+]cccc1[N+](=O)[O-]            936.3